Calculated bond strengths (gas phase, 298.15 K, machine-learned potential, ±0.5 kcal/mol):

C#Cc1cccc([N+](=O)[O-])c1:

bond,radicals formed,bond dissociation enthalpy (kcal/mol)
C-N,C#Cc1c[c]ccc1 + O=[N+][O-],72.8
C-H,C#Cc1c[c]cc([N+](=O)[O-])c1 + [H] (hydrogen atom),113.7
C-H,C#Cc1[c]ccc([N+](=O)[O-])c1 + [H] (hydrogen atom),114.6
C-H,C#Cc1cc[c]c([N+](=O)[O-])c1 + [H] (hydrogen atom),115.9
C-H,C#Cc1[c]c([N+](=O)[O-])ccc1 + [H] (hydrogen atom),116.9
C-H,[C]#Cc1cccc([N+](=O)[O-])c1 + [H] (hydrogen atom),132.4
C-C,[C]#C + O=[N+]([O-])c1c[c]ccc1,139.5

C#CC1(F)CCC(Br)S1:

bond,radicals formed,bond dissociation enthalpy (kcal/mol)
C-Br,C#CC1(F)CC[CH]S1 + [Br] (bromine atom),62.6
C-H,C#CC1(F)CC[C](Br)S1 + [H] (hydrogen atom),93.3
C-F,C#C[C]1CCC(Br)S1 + [F] (fluorine atom),94.4
C-H,C#CC1(F)C[CH]C(Br)S1 + [H] (hydrogen atom),97.8
C-H,C#CC1(F)[CH]CC(Br)S1 + [H] (hydrogen atom),101.3
C-C,[C]#C + F[C]1CCC(Br)S1,119.0
C-H,[C]#CC1(F)CCC(Br)S1 + [H] (hydrogen atom),134.0